# Computed isomers (gas phase, 298.15 K, ±0.2 kcal/mol)

## C12H9N

isomer: enthalpy above the lowest of these (kcal/mol)
CC#Cc1cccc(/C=C/C#N)c1: 0.0
CC#Cc1cccc(/C=C\C#N)c1: 0.6

## C6H8F3NO

C=CC[C@H]1C[N@]1OC(F)(F)F: 0.0
C=CC[C@H]1C[N@@]1OC(F)(F)F: 1.6

## C7H17BN2O3

C[C@H]1C[C@@H](NO)N(C)C[C@H]1B(O)O: 0.0
C[C@H]1C[C@@H](NO)N(C)C[C@@H]1B(O)O: 4.4
C[C@H]1C[C@H](NO)N(C)C[C@@H]1B(O)O: 5.5
C[C@H]1C[C@H](NO)N(C)C[C@H]1B(O)O: 5.9